## Computed conformers (gas phase, atoms numbered as in the SMILES, hydrogens last, machine-learned potential, ±0.1 kcal/mol)

### CNC[C@@H]1C[C@@H](B(O)O)CC[C@@H]1NS(=O)(=O)c1cccnc1

| conformer | shape | relative energy (kcal/mol) |
| --- | --- | --- |
| 1 | C1-N2-C3-C4 -84°; N2-C3-C4-C5 -69°; C5-C6-B7-O8 -21°; C6-B7-O8-H33 3°; C6-B7-O9-H34 -2°; C3 on C4 equatorial; B7 on C6 axial; N13 on C12 axial | 0.00 |
| 2 | C1-N2-C3-C4 176°; N2-C3-C4-C5 -72°; C5-C6-B7-O8 152°; C6-B7-O8-H33 176°; C6-B7-O9-H34 -178°; C3 on C4 equatorial; B7 on C6 axial; N13 on C12 axial | 0.63 |
| 3 | C1-N2-C3-C4 -170°; N2-C3-C4-C5 77°; C5-C6-B7-O8 152°; C6-B7-O8-H33 177°; C6-B7-O9-H34 -178°; C3 on C4 axial; B7 on C6 equatorial; N13 on C12 equatorial | 3.94 |
| 4 | C1-N2-C3-C4 168°; N2-C3-C4-C5 -179°; C5-C6-B7-O8 -45°; C6-B7-O8-H33 -179°; C6-B7-O9-H34 179°; hydrogen bond N2-H···O15 2.28 Å | 4.40 |
| 5 | C1-N2-C3-C4 -179°; N2-C3-C4-C5 -173°; C5-C6-B7-O8 -163°; C6-B7-O8-H33 -178°; C6-B7-O9-H34 178° | 5.11 |

### CNC[C@@H]1C[C@@H](B(O)O)CC[C@H]1NS(=O)(=O)c1cccnc1

| conformer | shape | relative energy (kcal/mol) |
| --- | --- | --- |
| 1 | C1-N2-C3-C4 174°; N2-C3-C4-C5 -179°; C5-C6-B7-O8 95°; C6-B7-O8-H33 -177°; C6-B7-O9-H34 -3°; C3 on C4 axial; B7 on C6 equatorial; N13 on C12 axial | 0.00 |
| 2 | C1-N2-C3-C4 -174°; N2-C3-C4-C5 -162°; C5-C6-B7-O8 -92°; C6-B7-O8-H33 178°; C6-B7-O9-H34 -177°; hydrogen bond N13-H···N2 2.03 Å | 3.97 |
| 3 | C1-N2-C3-C4 -164°; N2-C3-C4-C5 67°; C5-C6-B7-O8 168°; C6-B7-O8-H33 178°; C6-B7-O9-H34 -179° | 5.41 |
| 4 | C1-N2-C3-C4 -162°; N2-C3-C4-C5 68°; C5-C6-B7-O8 -172°; C6-B7-O8-H33 -178°; C6-B7-O9-H34 178° | 6.19 |
| 5 | C1-N2-C3-C4 180°; N2-C3-C4-C5 -68°; C5-C6-B7-O8 51°; C6-B7-O8-H33 179°; C6-B7-O9-H34 -179° | 6.34 |

### CNC[C@@H]1C[C@H](B(O)O)CC[C@H]1NS(=O)(=O)c1cccnc1

| conformer | shape | relative energy (kcal/mol) |
| --- | --- | --- |
| 1 | C1-N2-C3-C4 -167°; N2-C3-C4-C5 66°; C5-C6-B7-O8 1°; C6-B7-O8-H33 -1°; C6-B7-O9-H34 -180°; C3 on C4 equatorial; B7 on C6 equatorial; N13 on C12 equatorial; hydrogen bond N2-H···O16 2.17 Å | 0.00 |
| 2 | C1-N2-C3-C4 180°; N2-C3-C4-C5 -153°; C5-C6-B7-O8 5°; C6-B7-O8-H33 -1°; C6-B7-O9-H34 -180°; C3 on C4 equatorial; B7 on C6 equatorial; N13 on C12 equatorial | 2.04 |
| 3 | C1-N2-C3-C4 -165°; N2-C3-C4-C5 68°; C5-C6-B7-O8 124°; C6-B7-O8-H33 179°; C6-B7-O9-H34 -180°; C3 on C4 equatorial; B7 on C6 equatorial; N13 on C12 equatorial; hydrogen bond N2-H···O16 2.18 Å | 3.60 |
| 4 | C1-N2-C3-C4 177°; N2-C3-C4-C5 -68°; C5-C6-B7-O8 57°; C6-B7-O8-H33 1°; C6-B7-O9-H34 178° | 7.65 |
| 5 | C1-N2-C3-C4 179°; N2-C3-C4-C5 -56°; C5-C6-B7-O8 -177°; C6-B7-O8-H33 180°; C6-B7-O9-H34 0° | 8.92 |